A distorted molecule: calculated positions (Å) and forces (eV/Å, ±0.009); atoms in the order of the SMILES, hydrogens last

**O=CC[C@@H](O)c1ccco1**

Energy above the relaxed shape: 10.23 eV

O1: at (-2.49, -1.93, 1.75); force (-4.04, 1.76, -1.73)
C2: at (-1.33, -1.87, 1.83); force (6.49, -4.06, 1.73)
C3: at (-0.10, -1.22, 1.04); force (-12.33, 9.93, 9.48)
C4: at (-0.71, -0.20, 0.16); force (-8.55, -7.02, -0.28)
O5: at (-1.81, 0.57, 0.61); force (25.33, 21.77, -16.04)
C6: at (0.10, 0.49, -0.56); force (8.73, 3.11, -6.22)
C7: at (0.38, 1.74, -0.81); force (1.65, 4.31, -1.50)
C8: at (1.73, 1.80, -1.72); force (-5.63, 14.08, 1.79)
C9: at (1.98, 0.65, -1.89); force (-4.20, -7.82, 3.19)
O10: at (1.15, -0.34, -1.28); force (-1.33, 2.60, 1.29)
H11: at (-0.94, -2.61, 2.63); force (0.34, 1.08, -0.50)
H12: at (0.58, -1.65, 0.67); force (9.28, -6.61, -4.57)
H13: at (0.15, -0.43, 1.92); force (0.72, -2.16, -1.12)
H14: at (-1.16, -0.96, -0.68); force (0.27, 1.36, 1.25)
H15: at (-2.27, 0.15, 0.92); force (-24.28, -22.09, 16.66)
H16: at (-0.19, 2.69, -0.55); force (0.85, -1.72, -0.13)
H17: at (2.05, 2.89, -2.27); force (-0.58, -3.74, 1.90)
H18: at (2.62, 0.17, -2.33); force (7.27, -4.77, -5.18)